## Reaction energies (calculated, isolated molecules, 298.15 K, ±0.6 kcal/mol)

reaction	type	reaction enthalpy (kcal/mol)	Gibbs energy of reaction (kcal/mol)
C=CN(B(O)O)C(=O)O + O ⇌ CC(O)N(B(O)O)C(=O)O	addition of water to the C=C bond	-14.9	-3.4
C=CN(B(O)O)C(=O)O + BrBr ⇌ O=C(O)N(B(O)O)C(Br)CBr	addition of bromine to the C=C bond	-25.4	-14.0
C=CN(B(O)O)C(=O)O + CN ⇌ C=CN(B(O)O)C(=O)NC + O	condensation of the acid with methylamine	-7.5	-6.8
C=CN(B(O)O)C(=O)O + C=CC=C ⇌ O=C(O)N(B(O)O)C1CC=CCC1	Diels-Alder reaction with 1,3-butadiene	-39.7	-24.7
C=CN(B(O)O)C(=O)O + [H][H] ⇌ CCN(B(O)O)C(=O)O	hydrogenation of the C=C bond	-32.5	-23.8
C=CN(B(O)O)C(=O)O + Cl ⇌ CC(Cl)N(B(O)O)C(=O)O	addition of hydrogen chloride to the C=C bond	-13.0	-2.4
C=CN(B(O)O)C(=O)O + Br ⇌ CC(Br)N(B(O)O)C(=O)O	addition of hydrogen bromide to the C=C bond	-16.7	-5.8
C=CN(B(O)O)C(=O)O + O ⇌ C=CNB(O)O + O=C(O)O	hydrolysis of the C(=O)-N bond	3.5	1.7
COCC=CCSC + [H][H] ⇌ COCCCCSC	hydrogenation of the C=C bond	-28.2	-19.3
COCC=CCSC + C ⇌ C=CCSC + CCOC	exchange of groups with methane	3.7	1.9
COCC=CCSC + O ⇌ COCC(O)CCSC	addition of water to the C=C bond	-11.6	0.2
COCC=CCSC + C=CC=C ⇌ COCC1CC=CCC1CSC	Diels-Alder reaction with 1,3-butadiene	-39.3	-23.5
COCC=CCSC + Br ⇌ COCC(Br)CCSC	addition of hydrogen bromide to the C=C bond	-16.9	-5.8
COCC=CCSC + ClCl ⇌ COC(Cl)C=CCSC + Cl	chlorination of a saturated carbon	-34.2	-33.3
COCC=CCSC + OO ⇌ COCC=CCS(C)=O + O	oxidation of the sulfur atom with hydrogen peroxide	-51.7	-50.2
COCC=CCSC + Cl ⇌ COCCC(Cl)CSC	addition of hydrogen chloride to the C=C bond	-15.2	-4.0